# Effects of one substituent (calculated, isolated molecules, 298.15 K, ±0.02 eV)

## Bond dissociation enthalpy

substituent: molecule, product, bond dissociation enthalpy (eV)
4-cyanophenyl: N#Cc1ccc(CPCl)cc1, N#Cc1ccc(C[P]Cl)cc1 + [H], 3.340
H: CPCl, C[P]Cl + [H], 3.316
nitro: O=[N+]([O-])CPCl, O=[N+]([O-])C[P]Cl + [H], 3.381
2-thienyl: ClPCc1cccs1, Cl[P]Cc1cccs1 + [H], 3.334
trifluoromethoxy: FC(F)(F)OCPCl, FC(F)(F)OC[P]Cl + [H], 3.377
methoxycarbonyl: COC(=O)CPCl, COC(=O)C[P]Cl + [H], 3.368
bromo: ClPCBr, Cl[P]CBr + [H], 3.342

substituent: molecule, product, bond dissociation enthalpy (eV)
methylsulfonyl: CSC=C=CS(C)(=O)=O, CSC=C=[C]S(C)(=O)=O + [H], 3.922
chloromethyl: CSC=C=CCCl, CSC=C=[C]CCl + [H], 3.735
H: C=C=CSC, [CH]=C=CSC + [H], 3.713
ethyl: CCC=C=CSC, CC[C]=C=CSC + [H], 3.652
cyclopropyl: CSC=C=CC1CC1, CSC=C=[C]C1CC1 + [H], 3.645
benzyl: CSC=C=CCc1ccccc1, CSC=C=[C]Cc1ccccc1 + [H], 3.660
hydroxy: CSC=C=CO, CSC=C=[C]O + [H], 4.085

## Hydration of the carbonyl group with O

substituent: molecule, product, reaction enthalpy (eV)
methoxy: C#CCC(C=O)OC, C#CCC(OC)C(O)O, -0.434
fluoromethyl: C#CCC(C=O)CF, C#CCC(CF)C(O)O, -0.387
H: C#CCCC=O, C#CCCC(O)O, -0.336
4-methoxyphenyl: C#CCC(C=O)c1ccc(OC)cc1, C#CCC(c1ccc(OC)cc1)C(O)O, -0.351
4-fluorophenyl: C#CCC(C=O)c1ccc(F)cc1, C#CCC(c1ccc(F)cc1)C(O)O, -0.357
amino: C#CCC(N)C=O, C#CCC(N)C(O)O, -0.503
methoxymethyl: C#CCC(C=O)COC, C#CCC(COC)C(O)O, -0.419